Relaxed molecules: calculated positions (Å); atoms in the order of the SMILES, hydrogens last

Positions:
C1 1.956 4.072 -0.212
C2 1.827 2.895 -0.430
C3 1.688 1.471 -0.698
C4 0.562 0.822 0.079
O5 -0.239 1.381 0.773
O6 0.594 -0.509 -0.138
C7 -0.481 -1.253 0.487
C8 0.035 -2.594 0.752
C9 0.425 -3.713 0.967
C10 -1.671 -1.277 -0.424
C11 -2.799 -0.632 -0.135
H12 2.061 5.109 -0.014
H13 2.609 0.938 -0.465
H14 1.494 1.297 -1.757
H15 -0.740 -0.756 1.421
H16 0.775 -4.695 1.162
H17 -1.559 -1.842 -1.341
H18 -2.894 -0.060 0.777
H19 -3.644 -0.655 -0.806

Bonds of each atom but hydrogen, with their lengths:
C1: C2 1.204, H12 1.061
C2: C1 1.204, C3 1.456
C3: C2 1.456, C4 1.514, H13 1.089, H14 1.091
C4: C3 1.514, O5 1.198, O6 1.349
O5: C4 1.198
O6: C4 1.349, C7 1.449
C7: O6 1.449, C8 1.461, C10 1.499, H15 1.089
C8: C7 1.461, C9 1.204
C9: C8 1.204, H16 1.061
C10: C7 1.499, C11 1.331, H17 1.083
C11: C10 1.331, H18 1.081, H19 1.079

Double bonds: C4=O5, C10=C11
Triple bonds: C1#C2, C8#C9

SMILES: C#CCC(=O)O[C@H](C#C)C=C

---

Positions:
C1 0.575 1.075 -1.582
C2 -0.303 0.165 -1.156
C3 -1.015 0.220 0.157
Si4 -0.236 -0.962 1.387
S5 1.759 -0.364 1.828
H6 1.082 0.964 -2.529
H7 0.795 1.959 -0.997
H8 -0.493 -0.707 -1.773
H9 -0.977 1.226 0.578
H10 -2.066 -0.059 0.041
H11 -0.941 -0.943 2.682
H12 -0.275 -2.327 0.828
H13 2.091 -0.247 0.534

Bonds of each atom but hydrogen, with their lengths:
C1: C2 1.334, H6 1.080, H7 1.083
C2: C1 1.334, C3 1.495, H8 1.085
C3: C2 1.495, Si4 1.875, H9 1.091, H10 1.094
Si4: C3 1.875, S5 2.129, H11 1.475, H12 1.476
S5: Si4 2.129, H13 1.341

Double bond: C1=C2

SMILES: C=CC[SiH2]S